# Giraffe cut from table salt, Na26Cl26, calculated

Root-mean-square spreads of the atoms along three axes (Å): as cut 7.7 × 3.8 × 1.7, relaxed 4.6 × 3.1 × 1.8

Energy released: 18.8 eV, ±2%